Reaction enthalpies from bond strengths, computed (gas phase, 298.15 K, bond dissociation enthalpies in kJ/mol, machine-learned potential, ±3 kJ/mol)

N#Cc1nc(Cc2ccccc2)cs1 + F -> N#Cc1nc(F)cs1 + Cc1ccccc1
Broken: C-C in N#Cc1nc(Cc2ccccc2)cs1 402.0, F-H in F 570.3
Formed: C-F in N#Cc1nc(F)cs1 530.5, C-H in Cc1ccccc1 374.7
ΔH = 972.3 - 905.2 = 67.1 kJ/mol